**Snake of single atoms of C, C12, computed**

Start (Å):
C (-0.08, 0.12, -0.03); C (0.63, 1.06, 0.04); C (1.67, 1.65, -0.00); C (2.54, 0.91, 0.14); C (3.27, -0.16, -0.02); C (3.96, -1.18, 0.05); C (5.07, -1.63, 0.00); C (5.80, -0.70, 0.08); C (6.46, 0.32, -0.02); C (7.25, 1.37, -0.07); C (8.32, 1.43, 0.07); C (9.06, 0.58, -0.00)

Relaxed: C12
Energy released: 14.1 eV, ±2%